# Bond dissociation enthalpies (computed, gas phase, 298.15 K, ±0.02 eV)

## c1nsc2c1NCC2

bond	radicals formed	bond dissociation enthalpy (eV)
N-H	c1nsc2c1[N]CC2 + [H] (hydrogen atom)	3.557
C-H	[CH]1CNc2cnsc21 + [H] (hydrogen atom)	3.563
C-H	[CH]1Cc2sncc2N1 + [H] (hydrogen atom)	3.942
C-H	[c]1nsc2c1NCC2 + [H] (hydrogen atom)	4.808

## c1nsc2c1OCC2

bond	radicals formed	bond dissociation enthalpy (eV)
C-H	[CH]1COc2cnsc21 + [H] (hydrogen atom)	3.603
C-H	[CH]1Cc2sncc2O1 + [H] (hydrogen atom)	4.102
C-H	[c]1nsc2c1OCC2 + [H] (hydrogen atom)	4.850

## c1nsc2c1OCCCC2

bond	radicals formed	bond dissociation enthalpy (eV)
C-H	[CH]1CCCOc2cnsc21 + [H] (hydrogen atom)	3.840
C-H	[CH]1CCCc2sncc2O1 + [H] (hydrogen atom)	4.241
C-H	[CH]1CCc2sncc2OC1 + [H] (hydrogen atom)	4.303
C-H	[CH]1CCOc2cnsc2C1 + [H] (hydrogen atom)	4.324
C-H	[c]1nsc2c1OCCCC2 + [H] (hydrogen atom)	4.825

## c1nscc1OCc1nnon1

bond	radicals formed	bond dissociation enthalpy (eV)
C-O	[O]c1cnsc1 + [CH2]c1nnon1	2.259
C-H	[CH](Oc1cnsc1)c1nnon1 + [H] (hydrogen atom)	3.860
C-O	[c]1cnsc1 + [O]Cc1nnon1	4.458
C-C	[CH2]Oc1cnsc1 + [c]1nnon1	4.805
C-H	[c]1nscc1OCc1nnon1 + [H] (hydrogen atom)	4.861
C-H	[c]1sncc1OCc1nnon1 + [H] (hydrogen atom)	5.110

## c1oc(CNC2CCNC2)c2c1CC2

bond	radicals formed	bond dissociation enthalpy (eV)
C-N	[CH2]c1occ2c1CC2 + [NH]C1CCNC1	2.880
C-H	[CH](NC1CCNC1)c1occ2c1CC2 + [H] (hydrogen atom)	3.432
C-N	[NH]Cc1occ2c1CC2 + [CH]1CCNC1	3.606
C-H	c1oc(CN[C]2CCNC2)c2c1CC2 + [H] (hydrogen atom)	3.993
C-H	[CH]1CC(NCc2occ3c2CC3)CN1 + [H] (hydrogen atom)	3.999
N-H	c1oc(CNC2CC[N]C2)c2c1CC2 + [H] (hydrogen atom)	4.002
C-H	[CH]1NCCC1NCc1occ2c1CC2 + [H] (hydrogen atom)	4.036
C-H	[CH]1Cc2coc(CNC3CCNC3)c21 + [H] (hydrogen atom)	4.039
C-H	[CH]1Cc2c1coc2CNC1CCNC1 + [H] (hydrogen atom)	4.051
N-H	c1oc(C[N]C2CCNC2)c2c1CC2 + [H] (hydrogen atom)	4.168
C-H	[CH]1CNCC1NCc1occ2c1CC2 + [H] (hydrogen atom)	4.253
C-C	[c]1occ2c1CC2 + [CH2]NC1CCNC1	4.492
C-H	[c]1oc(CNC2CCNC2)c2c1CC2 + [H] (hydrogen atom)	5.127

## c1occ2c1CCCC2

bond	radicals formed	bond dissociation enthalpy (eV)
C-H	[CH]1CCCc2cocc21 + [H] (hydrogen atom)	3.786
C-H	[CH]1CCc2cocc2C1 + [H] (hydrogen atom)	4.292
C-H	[c]1occ2c1CCCC2 + [H] (hydrogen atom)	5.170